A relaxed molecule, calculated positions (Å). Atoms in the order of the SMILES, hydrogens last

atom x y z
N1 -0.315 1.436 3.060
C2 -0.522 1.711 1.956
C3 -0.772 2.067 0.539
O4 -1.038 3.453 0.443
C5 0.485 1.805 -0.299
C6 0.841 0.349 -0.410
C7 0.460 -0.396 -1.525
C8 0.757 -1.748 -1.630
C9 1.453 -2.398 -0.610
N10 1.706 -3.768 -0.681
C11 1.841 -1.659 0.511
C12 1.540 -0.308 0.604
C13 -1.960 1.297 0.005
C14 -2.557 0.156 0.685
O15 -3.154 1.461 0.766
H16 -1.876 3.616 0.890
H17 0.280 2.225 -1.285
H18 1.298 2.383 0.139
H19 -0.072 0.089 -2.335
H20 0.451 -2.302 -2.507
H21 1.754 -4.132 -1.618
H22 2.493 -4.072 -0.131
H23 2.380 -2.147 1.312
H24 1.855 0.241 1.481
H25 -2.089 1.405 -1.067
H26 -3.116 -0.561 0.100
H27 -2.122 -0.201 1.609

Bonds of each atom but hydrogen, with their lengths:
N1: C2 1.156
C2: N1 1.156, C3 1.482
C3: C2 1.482, O4 1.415, C5 1.533, C13 1.513
O4: C3 1.415, H16 0.964
C5: C3 1.533, C6 1.503, H17 1.091, H18 1.089
C6: C5 1.503, C7 1.394, C12 1.396
C7: C6 1.394, C8 1.388, H19 1.084
C8: C7 1.388, C9 1.395, H20 1.082
C9: C8 1.395, N10 1.395, C11 1.398
N10: C9 1.395, H21 1.006, H22 1.007
C11: C9 1.398, C12 1.387, H23 1.082
C12: C6 1.396, C11 1.387, H24 1.082
C13: C3 1.513, C14 1.456, O15 1.425, H25 1.085
C14: C13 1.456, O15 1.437, H26 1.081, H27 1.082
O15: C13 1.425, C14 1.437

Triple bond: N1#C2
Aromatic bonds: C6:C7, C6:C12, C7:C8, C8:C9, C9:C11, C11:C12

SMILES: N#C[C@@](O)(Cc1ccc(N)cc1)[C@H]1CO1